Isomers (computed, gas phase, 298.15 K)

C8H17Cl2N3O3Si (±0.3 kcal/mol):

| isomer | relative enthalpy (kcal/mol) |
| --- | --- |
| C[Si](C)(CCl)NN[C@H]1C[C@H]([C@H](Cl)[N+](=O)[O-])[C@@H]1O | 2.5 |
| C[Si](C)(CCl)NN[C@H]1C[C@H]([C@H](Cl)[N+](=O)[O-])[C@H]1O | 1.9 |
| C[Si](C)(CCl)NN[C@H]1C[C@@H]([C@H](Cl)[N+](=O)[O-])[C@H]1O | 0.8 |
| C[Si](C)(CCl)NN[C@H]1C[C@@H]([C@H](Cl)[N+](=O)[O-])[C@@H]1O | 0.0 |

C9H16O (±0.2 kcal/mol):

| isomer | relative enthalpy (kcal/mol) |
| --- | --- |
| CC(C)(C)[C@H]1CC[C@H]1C=O | 3.0 |
| CC(C)(C)[C@H]1CC[C@@H]1C=O | 0.0 |

C12H17N7 (±0.8 kcal/mol):

| isomer | relative enthalpy (kcal/mol) |
| --- | --- |
| C[C@H](CN(C)C)n1nc2ccc(N(N)C#N)cc2n1 | 33.7 |
| N[C@H](N[C@@H]1CCCCN1)c1ccnc2cnnnc12 | 16.4 |
| CN[C@]1(CNc2nccc3cnnnc23)CCCN1 | 14.6 |
| CN(c1cn[nH]n1)c1nnc2c(n1)CCCCCC2 | 14.1 |
| CC(C)(C)[C@H]([C@@H](C#N)Cc1cnn[nH]1)n1cncn1 | 0.0 |